Calculated binding of pairs of molecules (gas phase, best geometry found, against the relaxed molecules far apart, ±0.004 eV)

pair: interaction energy (eV)
- OCCBr with CC#N: -0.229
- CSC(=O)CF with ClC(Cl)Cl: -0.245